## Enthalpies of isomers of C7H11F3S (computed, gas phase, 298.15 K, machine-learned potential, ±0.009 eV)

isomer	relative enthalpy (eV)
FC(F)(F)[C@H]1CC[C@H](S)CC1	0.000
FC(F)(F)[C@H]1CC[C@@H](S)CC1	0.093